## Calculated acidities (isolated molecules, 298.15 K, from a machine-learned potential, ±2 kJ/mol)

### CS(=O)(=O)c1ccc(F)cn1

ion formed	atom	deprotonation enthalpy (kJ/mol)
[CH2-]S(=O)(=O)c1ccc(F)cn1	C	1510

### C=CC1CCC(CO)C1

ion formed	atom	deprotonation enthalpy (kJ/mol)
C=CC1CCC(C[O-])C1	O	1555

### O=C(O)Cc1ccc([N+](=O)[O-])cc1

ion formed	atom	deprotonation enthalpy (kJ/mol)
O=C([O-])Cc1ccc([N+](=O)[O-])cc1	O	1387
O=C(O)[CH-]c1ccc([N+](=O)[O-])cc1	C	1388